Calculated positions (Å), a relaxed molecule. Atoms in the order of the SMILES, hydrogens last

atom x y z
C1 -2.330 0.969 3.982
O2 -1.029 0.596 3.510
C3 -0.788 0.926 2.237
O4 -1.562 1.536 1.542
C5 0.544 0.412 1.770
C6 1.299 1.340 0.826
C7 2.124 0.396 -0.060
C8 1.209 -0.818 -0.280
Si9 0.149 -0.724 -1.864
C10 1.339 -0.791 -3.302
C11 -0.992 -2.193 -1.902
C12 -0.819 0.869 -1.919
C13 0.346 -0.881 0.950
O14 -0.392 -1.779 1.274
H15 -2.371 0.635 5.012
H16 -2.458 2.047 3.919
H17 -3.096 0.481 3.386
H18 1.147 0.131 2.635
H19 0.573 1.888 0.227
H20 1.916 2.063 1.355
H21 3.035 0.097 0.462
H22 2.429 0.884 -0.987
H23 1.747 -1.765 -0.373
H24 1.916 -1.717 -3.294
H25 2.041 0.044 -3.291
H26 0.793 -0.749 -4.245
H27 -1.613 -2.167 -2.799
H28 -0.432 -3.129 -1.907
H29 -1.645 -2.205 -1.030
H30 -1.444 1.001 -1.036
H31 -0.162 1.736 -1.999
H32 -1.469 0.869 -2.797

Bonds of each atom but hydrogen, with their lengths:
C1: O2 1.433, H15 1.084, H16 1.087, H17 1.086
O2: C1 1.433, C3 1.337
C3: O2 1.337, O4 1.206, C5 1.502
O4: C3 1.206
C5: C3 1.502, C6 1.524, C13 1.544, H18 1.091
C6: C5 1.524, C7 1.535, H19 1.089, H20 1.088
C7: C6 1.535, C8 1.536, H21 1.092, H22 1.091
C8: C7 1.536, Si9 1.908, C13 1.504, H23 1.093
Si9: C8 1.908, C10 1.868, C11 1.860, C12 1.865
C10: Si9 1.868, H24 1.091, H25 1.091, H26 1.090
C11: Si9 1.860, H27 1.091, H28 1.091, H29 1.089
C12: Si9 1.865, H30 1.090, H31 1.091, H32 1.092
C13: C5 1.544, C8 1.504, O14 1.207
O14: C13 1.207

Double bonds: C3=O4, C13=O14

SMILES: COC(=O)[C@@H]1CC[C@H]([Si](C)(C)C)C1=O